# Calculated electron affinities of radicals (isolated molecules, 298.15 K, machine-learned potential, ±0.5 kcal/mol)

| radical | anion | electron affinity (kcal/mol) |
| --- | --- | --- |
| [C]#CCOC(=O)C(N)Br | [C-]#CCOC(=O)C(N)Br | 80.4 |
| C#CCOC(=O)[C](N)Br | C#CCOC(=O)[C-](N)Br | 36.3 |
| [C]#CCOC(=O)C(N)C#N | [C-]#CCOC(=O)C(N)C#N | 83.6 |
| C#CCOC(=O)[C](N)C#N | C#CCOC(=O)[C-](N)C#N | 48.7 |
| C#CCOC(=O)C([NH])C#N | C#CCOC(=O)C([NH-])C#N | 49.6 |
| [C]#CCOC(=O)C(N)C(=O)O | [C-]#CCOC(=O)C(N)C(=O)O | 90.0 |
| C#CCOC(=O)[C](N)C(=O)O | C#CCOC(=O)[C-](N)C(=O)O | 49.3 |